Conformers (computed, gas phase, atoms numbered as in the SMILES, hydrogens last, ±0.1 kcal/mol):

C/C=C(\n1cnc(OCC)n1)S(=O)(=O)[C@@]12CCC[C@H]1CON2

{"conformer": "1", "shape": "C2-C3-N4-C5 -124°; N6-C7-O8-C9 -2°; C7-O8-C9-C10 -180°; C2-C3-S12-O13 17°; C3-S12-C15-C16 -144°; hydrogen bond N22-H···O13 2.20 Å", "delta_e_kcal_per_mol": 0.00}
{"conformer": "2", "shape": "C2-C3-N4-C5 134°; N6-C7-O8-C9 5°; C7-O8-C9-C10 179°; C2-C3-S12-O13 -140°; C3-S12-C15-C16 -149°; hydrogen bond N22-H···O13 2.27 Å", "delta_e_kcal_per_mol": 0.99}
{"conformer": "3", "shape": "C2-C3-N4-C5 -134°; N6-C7-O8-C9 -3°; C7-O8-C9-C10 -179°; C2-C3-S12-O13 132°; C3-S12-C15-C16 72°", "delta_e_kcal_per_mol": 1.91}
{"conformer": "4", "shape": "C2-C3-N4-C5 -137°; N6-C7-O8-C9 -176°; C7-O8-C9-C10 78°; C2-C3-S12-O13 136°; C3-S12-C15-C16 79°", "delta_e_kcal_per_mol": 2.44}
{"conformer": "5", "shape": "C2-C3-N4-C5 -176°; N6-C7-O8-C9 6°; C7-O8-C9-C10 79°; C2-C3-S12-O13 143°; C3-S12-C15-C16 82°", "delta_e_kcal_per_mol": 4.10}

COC(=O)c1n[nH]cc1C

{"conformer": "1", "shape": "C1-O2-C3-O4 0°; O2-C3-C5-N6 0°", "delta_e_kcal_per_mol": 0.00}
{"conformer": "2", "shape": "C1-O2-C3-O4 0°; O2-C3-C5-N6 -180°", "delta_e_kcal_per_mol": 1.33}
{"conformer": "3", "shape": "C1-O2-C3-O4 -168°; O2-C3-C5-N6 24°", "delta_e_kcal_per_mol": 7.28}

C#C[C@@]1(O)Cc2noc(S(N)(=O)=O)c2[C@@H](S(=O)(=O)NC(C)(C)C)C1

{"conformer": "1", "shape": "C2-C3-O4-H26 58°; O8-C9-S10-N11 88°; C9-S10-N11-H29 59°; C14-C15-S16-O17 72°; C15-S16-N19-C20 94°; hydrogen bond N11-H···O18 1.99 Å", "delta_e_kcal_per_mol": 0.00}
{"conformer": "2", "shape": "C2-C3-O4-H26 -47°; O8-C9-S10-N11 86°; C9-S10-N11-H29 58°; C14-C15-S16-O17 -59°; C15-S16-N19-C20 95°; hydrogen bond N11-H···O17 2.01 Å", "delta_e_kcal_per_mol": 0.68}
{"conformer": "3", "shape": "C2-C3-O4-H26 58°; O8-C9-S10-N11 88°; C9-S10-N11-H29 -74°; C14-C15-S16-O17 -58°; C15-S16-N19-C20 -136°; hydrogen bond N11-H···O17 2.00 Å", "delta_e_kcal_per_mol": 2.03}
{"conformer": "4", "shape": "C2-C3-O4-H26 56°; O8-C9-S10-N11 88°; C9-S10-N11-H29 -136°; C14-C15-S16-O17 -58°; C15-S16-N19-C20 135°; hydrogen bond N11-H···O17 2.10 Å", "delta_e_kcal_per_mol": 3.73}
{"conformer": "5", "shape": "C2-C3-O4-H26 53°; O8-C9-S10-N11 -45°; C9-S10-N11-H29 69°; C14-C15-S16-O17 -57°; C15-S16-N19-C20 97°", "delta_e_kcal_per_mol": 5.25}